Geometry, computed (isolated molecules, Å, at the energy minimum)

31
C12H13N5O
C -2.980 -1.546 -0.619
N 0.050 2.546 0.897
C -1.637 -2.016 -2.505
H -1.246 -2.681 -3.263
H -3.690 -1.783 0.160
C 1.330 -2.207 -0.140
N 0.015 0.165 0.795
C 2.030 -1.197 0.763
C -0.561 1.368 0.818
C 2.079 3.855 0.912
C 1.389 2.530 0.867
H 3.063 -1.063 0.439
H 3.160 3.743 0.908
C 2.081 1.329 0.798
H 1.956 -3.091 -0.242
N -1.602 0.125 -1.669
O 0.100 -2.645 0.399
H 2.053 -1.602 1.778
C -2.443 -0.257 -0.710
H -0.403 -1.840 0.580
H 3.161 1.311 0.769
H 1.775 4.397 1.806
H -2.446 2.273 1.406
H 1.188 -1.773 -1.136
N -1.196 -0.766 -2.575
C -2.544 -2.461 -1.543
H -2.881 -3.487 -1.533
H 1.778 4.451 0.052
C 1.352 0.143 0.788
C -2.048 1.458 0.810
N -2.882 0.723 0.191

Structure: Cc1cc(CCO)nc(/C=N\c2cccnn2)n1

19
C6H9ClO3
H -0.587 0.857 2.617
C 0.312 0.968 -0.693
O 0.629 -0.123 -1.094
Cl -0.619 1.379 -3.813
H 1.501 1.080 -2.870
C -0.174 1.324 0.649
C 0.761 1.869 -2.804
H -1.763 -1.798 1.878
O 0.365 2.085 -1.477
C 0.223 -0.963 1.671
H -1.257 -1.517 0.209
O -0.541 -3.221 1.156
C -0.921 -1.858 1.191
H 1.119 2.817 -3.181
H 1.068 -1.107 1.001
H 0.085 -3.330 0.437
C -0.195 0.472 1.683
H 0.512 -1.276 2.673
H -0.514 2.342 0.768

Structure: O=C(/C=C\CCO)OCCl

16
C7H7NO
C 2.679 -1.174 -1.964
H -2.705 0.722 2.285
H 0.832 1.478 -1.064
O -1.847 1.197 -0.041
H 0.129 -1.052 0.551
H 0.884 0.378 1.212
C -1.192 0.598 0.782
C 0.179 0.036 0.450
C 0.644 0.418 -0.930
H -1.041 0.894 2.889
H -1.632 -0.695 2.435
C 0.204 -0.360 -2.130
C 1.440 -0.547 -1.773
H -0.606 -0.581 -2.799
N 3.717 -1.677 -2.087
C -1.685 0.365 2.186

Structure: CC(=O)C[C@@H]1C=C1C#N